Conformers (calculated, gas phase, atoms numbered as in the SMILES, hydrogens last, ±0.004 eV)

C=C[C@@H]1C[C@]2(F)SCNC[C@@H]12

{"conformer": "1", "shape": "C1-C2-C3-C4 -129°; C4 on C5 equatorial; F6 on C5 axial; C3 on C11 equatorial", "energy_above_the_lowest_ev": 0.000}
{"conformer": "2", "shape": "C1-C2-C3-C4 -8°; C4 on C5 equatorial; F6 on C5 axial; C3 on C11 equatorial", "energy_above_the_lowest_ev": 0.017}
{"conformer": "3", "shape": "C1-C2-C3-C4 -128°", "energy_above_the_lowest_ev": 0.070}
{"conformer": "4", "shape": "C1-C2-C3-C4 -9°", "energy_above_the_lowest_ev": 0.087}

CC(=O)Nc1cccc(NC(=O)Nc2nnno2)c1

{"conformer": "1", "shape": "C1-C2-N4-C5 178°; C2-N4-C5-C6 4°; C8-C9-N10-C11 -178°; C9-N10-C11-O12 0°; N10-C11-N13-C14 0°; hydrogen bond N10-H···N15 1.94 Å", "energy_above_the_lowest_ev": 0.000}
{"conformer": "2", "shape": "C1-C2-N4-C5 1°; C2-N4-C5-C6 140°; C8-C9-N10-C11 -169°; C9-N10-C11-O12 -3°; N10-C11-N13-C14 -2°; hydrogen bond N10-H···N15 1.93 Å", "energy_above_the_lowest_ev": 0.109}
{"conformer": "3", "shape": "C1-C2-N4-C5 -1°; C2-N4-C5-C6 45°; C8-C9-N10-C11 177°; C9-N10-C11-O12 2°; N10-C11-N13-C14 1°; hydrogen bond N10-H···N15 1.93 Å", "energy_above_the_lowest_ev": 0.132}
{"conformer": "4", "shape": "C1-C2-N4-C5 -1°; C2-N4-C5-C6 -136°; C8-C9-N10-C11 -4°; C9-N10-C11-O12 0°; N10-C11-N13-C14 -1°; hydrogen bond N10-H···N15 1.93 Å", "energy_above_the_lowest_ev": 0.147}
{"conformer": "5", "shape": "C1-C2-N4-C5 178°; C2-N4-C5-C6 -179°; C8-C9-N10-C11 0°; C9-N10-C11-O12 1°; N10-C11-N13-C14 1°", "energy_above_the_lowest_ev": 0.159}

NCc1ccc(Cl)cc1

{"conformer": "1", "shape": "H10-N1-C2-C3 -67°; N1-C2-C3-C4 142°", "energy_above_the_lowest_ev": 0.000}
{"conformer": "2", "shape": "H10-N1-C2-C3 58°; N1-C2-C3-C4 -89°", "energy_above_the_lowest_ev": 0.011}

CP(C)N(Cc1nc(C#N)nnc1S)c1ccc2nn[nH]c2c1

{"conformer": "1", "shape": "C1-P2-N4-C5 43°; P2-N4-C5-C6 155°; N4-C5-C6-N7 135°; N12-C13-S14-H32 8°; P2-N4-C15-C16 -51°", "energy_above_the_lowest_ev": 0.000}
{"conformer": "2", "shape": "C1-P2-N4-C5 -165°; P2-N4-C5-C6 166°; N4-C5-C6-N7 121°; N12-C13-S14-H32 -163°; P2-N4-C15-C16 -85°", "energy_above_the_lowest_ev": 0.066}
{"conformer": "3", "shape": "C1-P2-N4-C5 -51°; P2-N4-C5-C6 117°; N4-C5-C6-N7 -37°; N12-C13-S14-H32 2°; P2-N4-C15-C16 -15°", "energy_above_the_lowest_ev": 0.079}
{"conformer": "4", "shape": "C1-P2-N4-C5 59°; P2-N4-C5-C6 96°; N4-C5-C6-N7 -4°; N12-C13-S14-H32 0°; P2-N4-C15-C16 17°", "energy_above_the_lowest_ev": 0.083}
{"conformer": "5", "shape": "C1-P2-N4-C5 -46°; P2-N4-C5-C6 103°; N4-C5-C6-N7 -13°; N12-C13-S14-H32 0°; P2-N4-C15-C16 -177°", "energy_above_the_lowest_ev": 0.088}